**Proton affinities, computed (gas phase, 298.15 K, ±0.5 kcal/mol)**

**C#CCOC(=O)COC**

ion formed: atom | proton affinity (kcal/mol)
C#CCOC(=[OH+])COC: O | 203.1
C#CCOC(=O)C[OH+]C: O | 197.4
C#CC[OH+]C(=O)COC: O | 185.5

**CC(C)CC(=O)N=[N+]=[N-]**

CC(C)CC(=[OH+])N=[N+]=[N-]: O | 197.3

**C#CCCCNC(C)=O**

C#CCCCNC(C)=[OH+]: O | 218.7

**C=C(C)C1NC1[N+](=O)[O-]**

C=C(C)C1[NH2+]C1[N+](=O)[O-]: N | 202.4

**CCC(CSC)C(=O)O**

CCC(C[SH+]C)C(=O)O: S | 206.5
CCC(CSC)C(O)=[OH+]: O | 205.9